Computed reaction enthalpies from bond strengths (isolated molecules, 298.15 K, bond dissociation enthalpies in kJ/mol, from a machine-learned potential, ±2 kJ/mol):

O=C(O)c1cnc([N+](=O)[O-])cn1 + hydrogen, [H][H] -> O=[NH+][O-] + O=C(O)c1cnccn1: ΔH -50 kJ/mol
  broken: N-C in O=C(O)c1cnc([N+](=O)[O-])cn1 263, H-H in hydrogen, [H][H] 435
  formed: N-H in O=[NH+][O-] 294, C-H in O=C(O)c1cnccn1 454

C=CCCC(O)C=C + ammonia, N -> C=CC(O)CCN + ethylene, C=C: ΔH 41 kJ/mol
  broken: C-C in C=CCCC(O)C=C 421, N-H in ammonia, N 449
  formed: C-N in C=CC(O)CCN 367, C-H in ethylene, C=C 462

O=CCNc1cccc(Cl)c1 + methane, C -> CNc1cccc(Cl)c1 + acetaldehyde, CC=O: ΔH 16 kJ/mol
  broken: N-C in O=CCNc1cccc(Cl)c1 283, C-H in methane, C 438
  formed: N-C in CNc1cccc(Cl)c1 306, C-H in acetaldehyde, CC=O 399

C=CCC(=C)C + chloromethane, CCl -> ethane, CC + C=CCC(=C)Cl: ΔH -4 kJ/mol
  broken: C-C in C=CCC(=C)C 417, C-Cl in chloromethane, CCl 350
  formed: C-C in ethane, CC 377, C-Cl in C=CCC(=C)Cl 394